Calculated enthalpies of isomers (isolated molecules, 298.15 K, from a machine-learned potential, ±0.2 kcal/mol)

C4H6N2O2:

isomer                       relative enthalpy (kcal/mol)
NC1=C[C@@H]([N+](=O)[O-])C1  0.0
NCC1=C[C@@H]1[N+](=O)[O-]    26.5

C8H15NO2:

isomer                          relative enthalpy (kcal/mol)
COC(=O)[C@@H]1N[C@H]1C(C)(C)C   0.0
COC(=O)[C@@H]1N[C@@H]1C(C)(C)C  6.4

C7H11BClNO4:

isomer                                         relative enthalpy (kcal/mol)
NC(=O)[C@@]12COC[C@@H](B(O)O)[C@@H]1[C@@H]2Cl  0.0
NC(=O)[C@@]12COC[C@@H](B(O)O)[C@@H]1[C@H]2Cl   1.1
NC(=O)[C@@]12COC[C@@H](B(O)O)[C@H]1[C@@H]2Cl   32.4

C7H10O2:

isomer            relative enthalpy (kcal/mol)
C=CC/C=C\OC(C)=O  0.0
C=CC/C=C/OC(C)=O  0.2